Reaction thermochemistry (calculated, isolated molecules, 298.15 K, from a machine-learned potential, ±0.8 kcal/mol):

reaction	type	ΔH (kcal/mol)
CC(=O)c1ccc2cc(O)oc2c1 + O → CC(O)(O)c1ccc2cc(O)oc2c1	hydration of the carbonyl group	-2.1
CC(=O)c1ccc2cc(O)oc2c1 + O[N+](=O)[O-] → CC(=O)c1cc([N+](=O)[O-])c2cc(O)oc2c1 + O	nitration of the aromatic ring with nitric acid	-30.4
CC(=O)c1ccc2cc(S)oc2c1 + CN → CN=C(C)c1ccc2cc(S)oc2c1 + O	imine formation with methylamine	0.4
CC(=O)c1ccc2cc(S)oc2c1 + ClCl → O=C(CCl)c1ccc2cc(S)oc2c1 + Cl	chlorination of a saturated carbon	-24.1
CC(=O)c1ccc2cc([N+](=O)[O-])oc2c1 + ClCl → O=C(CCl)c1ccc2cc([N+](=O)[O-])oc2c1 + Cl	chlorination of a saturated carbon	-23.7
CC(=O)c1ccc2cc([N+](=O)[O-])oc2c1 + NO → CC(=NO)c1ccc2cc([N+](=O)[O-])oc2c1 + O	oxime formation	-10.5
CC(=O)c1ccc2ccoc2c1 + [H][H] → CC(O)c1ccc2ccoc2c1	hydrogenation of the C=O bond	-11.8
CC(=O)c1ccc2ccoc2c1 + CO → COC(C)(O)c1ccc2ccoc2c1	addition of methanol to the carbonyl group	-6.9
CC(C)(C)c1cc2ccc(Br)cc2o1 + C → CC + CC(C)c1cc2ccc(Br)cc2o1	exchange of groups with methane	5.4
CC(C)(C)c1cc2ccc(Br)cc2o1 + O[N+](=O)[O-] → CC(C)(C)c1cc2cc([N+](=O)[O-])c(Br)cc2o1 + O	nitration of the aromatic ring with nitric acid	-23.7
CC(C)(C)c1cc2ccc(C(=O)O)cc2o1 + ClCl → CC(C)(CCl)c1cc2ccc(C(=O)O)cc2o1 + Cl	chlorination of a saturated carbon	-28.1
CC(C)(C)c1cc2ccc(C(=O)O)cc2o1 → CC(C)(C)c1cc2ccccc2o1 + O=C=O	loss of carbon dioxide	-3.2
CC(C)(C)c1cc2ccc(C3CC3)cc2o1 + [H][H] → CCCc1ccc2cc(C(C)(C)C)oc2c1	opening of the three-membered ring with hydrogen	-35.8
CC(C)(C)c1cc2ccc(C3CC3)cc2o1 + ClCl → CC(C)(C)c1oc2cc(C3CC3)ccc2c1Cl + Cl	chlorination of the aromatic ring	-25.1
CC(C)(C)c1cc2ccc(CO)cc2o1 → CC(C)(C)c1cc2ccc(C=O)cc2o1 + [H][H]	loss of hydrogen from the alcohol	12.8
CC(C)(C)c1cc2ccc(CO)cc2o1 + O[N+](=O)[O-] → CC(C)(C)c1cc2ccc(CO)c([N+](=O)[O-])c2o1 + O	nitration of the aromatic ring with nitric acid	-26.6
CC(C)(C)c1cc2ccc(Cl)cc2o1 + ClCl → CC(C)(C)c1cc2ccc(Cl)c(Cl)c2o1 + Cl	chlorination of the aromatic ring	-26.1
CC(C)(C)c1cc2ccc(Cl)cc2o1 + C → CC + CC(C)c1cc2ccc(Cl)cc2o1	exchange of groups with methane	5.4
CC(C)(C)c1cc2ccc(F)cc2o1 + O[N+](=O)[O-] → CC(C)(C)c1cc2c([N+](=O)[O-])cc(F)cc2o1 + O	nitration of the aromatic ring with nitric acid	-29.7
CC(C)(C)c1cc2ccc(F)cc2o1 + ClCl → CC(C)(C)c1oc2cc(F)ccc2c1Cl + Cl	chlorination of the aromatic ring	-24.9
CC(C)(C)c1cc2ccc(N)cc2o1 + ClCl → CC(C)(CCl)c1cc2ccc(N)cc2o1 + Cl	chlorination of a saturated carbon	-28.3
CC(C)(C)c1cc2ccc(N)cc2o1 + ClCl → CC(C)(C)c1oc2cc(N)ccc2c1Cl + Cl	chlorination of the aromatic ring	-25.4
CC(C)(C)c1cc2ccc(O)cc2o1 + ClCl → CC(C)(C)c1cc2cc(Cl)c(O)cc2o1 + Cl	chlorination of the aromatic ring	-30.5
CC(C)(C)c1cc2ccc(O)cc2o1 + O[N+](=O)[O-] → CC(C)(C)c1cc2ccc(O)c([N+](=O)[O-])c2o1 + O	nitration of the aromatic ring with nitric acid	-30.4